Computed acidities (gas phase, 298.15 K, machine-learned potential, ±0.6 kcal/mol)

CC(CCF)OC(=O)Cc1ccncc1:

ion formed: atom | deprotonation enthalpy (kcal/mol)
- CC(CCF)OC(=O)[CH-]c1ccncc1: C | 340.5

CC(CCO)OC(=O)Cc1cccs1:

- CC(CCO)OC(=O)[CH-]c1cccs1: C | 343.0

CC(CCc1ccccc1)OC(=O)CBr:

- CC(CCc1ccccc1)OC(=O)[CH-]Br: C | 359.1